**Reaction energies (computed, gas phase, 298.15 K, machine-learned potential, ±0.03 eV)**

| reaction | reaction enthalpy (eV) |
| --- | --- |
| CC(Br)C1CC(S)CO1 ⇌ C=CC1CC(S)CO1 + hydrogen bromide, Br | 0.898 |
| CSC1COC(C(Br)CBr)C1 ⇌ C=CC1CC(SC)CO1 + bromine, BrBr | 1.300 |
| C=CC1COC(C)C1 + formic acid, O=CO ⇌ C=CC1COC(C(=O)O)C1 + methane, C | -0.314 |
| COC(=O)C1CC(CCCl)CO1 ⇌ C=CC1COC(C(=O)OC)C1 + hydrogen chloride, Cl | 0.627 |
| C=CC1COC(C(C)(O)OC)C1 ⇌ C=CC1COC(C(C)=O)C1 + methanol, CO | 0.508 |
| CC(C)C1CC(CCO)CO1 ⇌ C=CC1COC(C(C)C)C1 + water, O | 0.344 |
| NC(=O)C1CC(CCBr)CO1 ⇌ C=CC1COC(C(N)=O)C1 + hydrogen bromide, Br | 0.721 |
| C=CC1CC(C)OC1Cl + hydrogen chloride, Cl ⇌ C=CC1COC(C)C1 + chlorine, ClCl | 1.522 |
| C=CC1COC(C2CC2Cl)C1 + hydrogen chloride, Cl ⇌ C=CC1COC(C2CC2)C1 + chlorine, ClCl | 1.251 |
| ethylene, C=C + C=CC1COC(C)C1 ⇌ C=CC1COC(C=C)C1 + methane, C | -0.176 |
| NCC1CC(CCCl)CO1 ⇌ C=CC1COC(CN)C1 + hydrogen chloride, Cl | 0.625 |
| CCC1COC(Cc2ccccc2)C1 ⇌ C=CC1COC(Cc2ccccc2)C1 + hydrogen, [H][H] | 1.294 |